Computed positions (Å), a relaxed molecule. Atoms in the order of the SMILES, hydrogens last

Positions:
C1 -1.72 -0.11 2.22
N2 -0.50 -0.87 2.32
C3 -0.45 -1.91 3.32
C4 0.31 -0.96 1.22
N5 1.30 -1.87 1.27
C6 2.10 -1.90 0.20
C7 1.94 -1.07 -0.89
C8 0.87 -0.18 -0.85
C9 0.60 0.78 -1.96
C10 -0.85 0.89 -2.49
C11 -0.65 2.42 -2.62
C12 0.52 2.29 -1.61
N13 0.06 -0.12 0.20
H14 -1.54 0.84 1.74
H15 -2.10 0.07 3.23
H16 -2.49 -0.64 1.65
H17 -0.90 -1.53 4.23
H18 0.57 -2.20 3.51
H19 -1.01 -2.80 3.00
H20 2.90 -2.64 0.24
H21 2.60 -1.13 -1.75
H22 1.30 0.61 -2.78
H23 -1.55 0.65 -1.70
H24 -1.10 0.33 -3.39
H25 -0.28 2.69 -3.61
H26 -1.48 3.07 -2.35
H27 1.41 2.89 -1.77
H28 0.17 2.41 -0.59

Bonds of each atom but hydrogen, with their lengths:
C1: N2 1.44, H14 1.08, H15 1.09, H16 1.09
N2: C1 1.44, C3 1.44, C4 1.37
C3: N2 1.44, H17 1.08, H18 1.08, H19 1.10
C4: N2 1.37, N5 1.35, N13 1.34
N5: C4 1.35, C6 1.34
C6: N5 1.34, C7 1.38, H20 1.09
C7: C6 1.38, C8 1.39, H21 1.09
C8: C7 1.39, C9 1.49, N13 1.33
C9: C8 1.49, C10 1.55, C12 1.55, H22 1.09
C10: C9 1.55, C11 1.55, H23 1.08, H24 1.09
C11: C10 1.55, C12 1.55, H25 1.09, H26 1.09
C12: C9 1.55, C11 1.55, H27 1.09, H28 1.09
N13: C4 1.34, C8 1.33

Aromatic bonds: C4:N5, C4:N13, N5:C6, C6:C7, C7:C8, C8:N13

SMILES: CN(C)c1nccc(C2CCC2)n1